Enthalpies of isomers, computed (isolated molecules, 298.15 K, machine-learned potential, ±2 kJ/mol)

C9H12O2

isomer,ΔH relative to the lowest isomer listed (kJ/mol)
CCOc1ccc(C)c(O)c1,0
C=C[C@@H]1CCC=C1OC(C)=O,59
C=C(C)c1ccc(CCO)o1,78
C#CC[C@@H]1CC[C@@H](C(=O)O)C1,81
O=C[C@@H]1CC[C@H](C2CC2)C1=O,94
C=C[C@@H](C=O)C[C@@H](C=C)C=O,163
C#C[C@@H]1CCC(=O)[C@@H](OC)C1,192
C#CCC(=O)/C=C/[C@@H](O)CC,221

C6H12FO2P

isomer,ΔH relative to the lowest isomer listed (kJ/mol)
CC(=O)O[C@@H](F)CP(C)C,0
CP(C)CC(=O)C[C@@H](O)F,27
CP(C)CC(=O)OCCF,32
CP(C)[C@@H](O)C(=O)CCF,71